Conformers of CO/C(CNC(C)=O)=N\CC#N (calculated, isolated molecules, atoms numbered as in the SMILES, hydrogens last, ±0.1 kcal/mol)

conformer: shape | relative energy (kcal/mol)
1: C1-O2-C3-C4 6°; O2-C3-C4-N5 180°; C3-C4-N5-C6 180°; C4-N5-C6-C7 -179°; C3-N9-C10-C11 70° | 0.00
2: C1-O2-C3-C4 1°; O2-C3-C4-N5 -179°; C3-C4-N5-C6 -176°; C4-N5-C6-C7 179°; C3-N9-C10-C11 -178° | 0.13
3: C1-O2-C3-C4 -22°; O2-C3-C4-N5 -73°; C3-C4-N5-C6 122°; C4-N5-C6-C7 178°; C3-N9-C10-C11 -67° | 1.64
4: C1-O2-C3-C4 -18°; O2-C3-C4-N5 135°; C3-C4-N5-C6 -70°; C4-N5-C6-C7 171°; C3-N9-C10-C11 -174° | 1.71